**Conformers (computed, gas phase, atoms numbered as in the SMILES, hydrogens last, machine-learned potential, ±0.1 kcal/mol)**

COc1cccc(NC(=O)CF)c1:

conformer: shape | energy above the lowest (kcal/mol)
- 1: C1-O2-C3-C4 180°; C6-C7-N8-C9 -180°; C7-N8-C9-O10 0°; N8-C9-C11-F12 0° | 0.00
- 2: C1-O2-C3-C4 0°; C6-C7-N8-C9 -180°; C7-N8-C9-O10 0°; N8-C9-C11-F12 0° | 0.87
- 3: C1-O2-C3-C4 -1°; C6-C7-N8-C9 1°; C7-N8-C9-O10 0°; N8-C9-C11-F12 -1° | 0.87
- 4: C1-O2-C3-C4 180°; C6-C7-N8-C9 0°; C7-N8-C9-O10 0°; N8-C9-C11-F12 0° | 1.12
- 5: C1-O2-C3-C4 -180°; C6-C7-N8-C9 179°; C7-N8-C9-O10 1°; N8-C9-C11-F12 -179° | 5.64

COc1cccc(NC(=O)CN)c1:

- 1: C1-O2-C3-C4 -180°; C6-C7-N8-C9 180°; C7-N8-C9-O10 0°; N8-C9-C11-N12 -16°; C9-C11-N12-H23 -88°; hydrogen bond N8-H···N12 2.10 Å | 0.00
- 2: C1-O2-C3-C4 1°; C6-C7-N8-C9 3°; C7-N8-C9-O10 0°; N8-C9-C11-N12 14°; C9-C11-N12-H23 -153°; hydrogen bond N8-H···N12 2.10 Å | 0.97
- 3: C1-O2-C3-C4 1°; C6-C7-N8-C9 177°; C7-N8-C9-O10 0°; N8-C9-C11-N12 -15°; C9-C11-N12-H23 -89°; hydrogen bond N8-H···N12 2.10 Å | 1.01
- 4: C1-O2-C3-C4 179°; C6-C7-N8-C9 -3°; C7-N8-C9-O10 0°; N8-C9-C11-N12 -14°; C9-C11-N12-H23 -89°; hydrogen bond N8-H···N12 2.09 Å | 1.23

COc1cccc(NC(=O)CO)c1:

- 1: C1-O2-C3-C4 -180°; C6-C7-N8-C9 -178°; C7-N8-C9-O10 0°; N8-C9-C11-O12 -178°; C9-C11-O12-H23 -2°; hydrogen bond O12-H···O10 1.98 Å | 0.00
- 2: C1-O2-C3-C4 -180°; C6-C7-N8-C9 -179°; C7-N8-C9-O10 0°; N8-C9-C11-O12 -1°; C9-C11-O12-H23 178°; hydrogen bond N8-H···O12 2.03 Å | 0.04
- 3: C1-O2-C3-C4 0°; C6-C7-N8-C9 3°; C7-N8-C9-O10 0°; N8-C9-C11-O12 -178°; C9-C11-O12-H23 -2°; hydrogen bond O12-H···O10 1.98 Å | 0.77
- 4: C1-O2-C3-C4 0°; C6-C7-N8-C9 -178°; C7-N8-C9-O10 0°; N8-C9-C11-O12 -178°; C9-C11-O12-H23 -2°; hydrogen bond O12-H···O10 1.99 Å | 0.81
- 5: C1-O2-C3-C4 -1°; C6-C7-N8-C9 -180°; C7-N8-C9-O10 0°; N8-C9-C11-O12 0°; C9-C11-O12-H23 179°; hydrogen bond N8-H···O12 2.03 Å | 0.99

COc1cccc(NC(=O)COC(C)=O)c1:

- 1: C1-O2-C3-C4 180°; C6-C7-N8-C9 179°; C7-N8-C9-O10 -3°; N8-C9-C11-O12 -70°; C9-C11-O12-C13 89°; hydrogen bond N8-H···O15 2.00 Å | 0.00
- 2: C1-O2-C3-C4 -1°; C6-C7-N8-C9 179°; C7-N8-C9-O10 4°; N8-C9-C11-O12 69°; C9-C11-O12-C13 -89°; hydrogen bond N8-H···O15 2.00 Å | 0.90
- 3: C1-O2-C3-C4 1°; C6-C7-N8-C9 -1°; C7-N8-C9-O10 -3°; N8-C9-C11-O12 -69°; C9-C11-O12-C13 89°; hydrogen bond N8-H···O15 2.00 Å | 0.93
- 4: C1-O2-C3-C4 0°; C6-C7-N8-C9 0°; C7-N8-C9-O10 0°; N8-C9-C11-O12 0°; C9-C11-O12-C13 -179° | 0.94
- 5: C1-O2-C3-C4 0°; C6-C7-N8-C9 -180°; C7-N8-C9-O10 0°; N8-C9-C11-O12 -3°; C9-C11-O12-C13 178° | 1.01